## Bond strengths, computed (isolated molecules, 298.15 K, machine-learned potential, ±0.5 kcal/mol)

### NCC=NCC(F)(F)F

| bond | radicals formed | bond dissociation enthalpy (kcal/mol) |
| --- | --- | --- |
| C-N | [NH2] + [CH2]C=NCC(F)(F)F | 75.5 |
| C-C | [CH2]N + [CH]=NCC(F)(F)F | 84.9 |
| C-N | [N]=CCN + [CH2]C(F)(F)F | 76.7 |
| C-C | [CH2]N=CCN + F[C](F)F | 88.3 |
| C-F | NCC=NC[C](F)F + [F] | 127.6 |
| N-H | [NH]CC=NCC(F)(F)F + [H] | 100.7 |
| C-H | N[CH]C=NCC(F)(F)F + [H] | 79.4 |
| C-H | NC[C]=NCC(F)(F)F + [H] | 97.6 |
| C-H | NCC=N[CH]C(F)(F)F + [H] | 90.9 |

### NCC=NCC(N)=O

| bond | radicals formed | bond dissociation enthalpy (kcal/mol) |
| --- | --- | --- |
| C-N | [NH2] + [CH2]C=NCC(N)=O | 74.5 |
| C-C | [CH2]N + [CH]=NCC(N)=O | 84.6 |
| C-N | [N]=CCN + [CH2]C(N)=O | 73.6 |
| C-C | [CH2]N=CCN + N[C]=O | 77.6 |
| C-N | NCC=NC[C]=O + [NH2] | 101.7 |
| N-H | [NH]CC=NCC(N)=O + [H] | 100.6 |
| C-H | N[CH]C=NCC(N)=O + [H] | 75.0 |
| C-H | NC[C]=NCC(N)=O + [H] | 97.9 |
| C-H | NCC=N[CH]C(N)=O + [H] | 84.3 |
| N-H | [NH]C(=O)CN=CCN + [H] | 115.1 |

### NCC=NCC1CC1

| bond | radicals formed | bond dissociation enthalpy (kcal/mol) |
| --- | --- | --- |
| C-N | [NH2] + [CH2]C=NCC1CC1 | 75.2 |
| C-C | [CH2]N + [CH]=NCC1CC1 | 83.3 |
| C-N | [N]=CCN + [CH2]C1CC1 | 72.9 |
| C-C | [CH2]N=CCN + [CH]1CC1 | 87.8 |
| N-H | [NH]CC=NCC1CC1 + [H] | 100.1 |
| C-H | N[CH]C=NCC1CC1 + [H] | 76.0 |
| C-H | NC[C]=NCC1CC1 + [H] | 96.7 |
| C-H | NCC=N[CH]C1CC1 + [H] | 84.3 |
| C-H | NCC=NC[C]1CC1 + [H] | 107.3 |
| C-H | NCC=NCC1[CH]C1 + [H] | 108.8 |

### NCC=NCCN

| bond | radicals formed | bond dissociation enthalpy (kcal/mol) |
| --- | --- | --- |
| C-N | [NH2] + [CH2]C=NCCN | 74.9 |
| C-C | [CH2]N + [CH]=NCCN | 83.7 |
| C-N | [N]=CCN + [CH2]CN | 77.0 |
| C-C | [CH2]N=CCN + [CH2]N | 72.6 |
| C-N | [CH2]CN=CCN + [NH2] | 87.1 |
| N-H | [NH]CC=NCCN + [H] | 99.9 |
| C-H | N[CH]C=NCCN + [H] | 75.6 |
| C-H | NC[C]=NCCN + [H] | 97.3 |
| C-H | NC[CH]N=CCN + [H] | 88.3 |
| C-H | N[CH]CN=CCN + [H] | 93.0 |
| N-H | [NH]CCN=CCN + [H] | 100.9 |

### NCC=NCCO

| bond | radicals formed | bond dissociation enthalpy (kcal/mol) |
| --- | --- | --- |
| C-N | [NH2] + [CH2]C=NCCO | 74.7 |
| C-C | [CH2]N + [CH]=NCCO | 83.8 |
| C-N | [N]=CCN + [CH2]CO | 77.4 |
| C-C | [CH2]N=CCN + [CH2]O | 77.4 |
| C-O | [CH2]CN=CCN + [OH] | 96.2 |
| N-H | [NH]CC=NCCO + [H] | 100.5 |
| C-H | N[CH]C=NCCO + [H] | 75.4 |
| C-H | NC[C]=NCCO + [H] | 97.2 |
| C-H | NCC=N[CH]CO + [H] | 87.4 |
| C-H | NCC=NC[CH]O + [H] | 94.9 |
| O-H | NCC=NCC[O] + [H] | 106.9 |

### NCCC=NCBr

| bond | radicals formed | bond dissociation enthalpy (kcal/mol) |
| --- | --- | --- |
| C-N | [NH2] + [CH2]CC=NCBr | 86.2 |
| C-C | [CH2]N + [CH2]C=NCBr | 71.4 |
| C-C | [CH2]CN + [CH]=NCBr | 92.9 |
| C-N | [N]=CCCN + [CH2]Br | 73.4 |
| C-Br | [CH2]N=CCCN + [Br] | 57.7 |
| N-H | [NH]CCC=NCBr + [H] | 101.0 |
| C-H | N[CH]CC=NCBr + [H] | 90.3 |
| C-H | NC[CH]C=NCBr + [H] | 87.9 |
| C-H | NCC[C]=NCBr + [H] | 97.0 |
| C-H | NCCC=N[CH]Br + [H] | 86.4 |

### NCCC=NCCN

| bond | radicals formed | bond dissociation enthalpy (kcal/mol) |
| --- | --- | --- |
| C-N | [NH2] + [CH2]CC=NCCN | 86.8 |
| C-C | [CH2]N + [CH2]C=NCCN | 71.9 |
| C-C | [CH2]CN + [CH]=NCCN | 91.5 |
| C-N | [N]=CCCN + [CH2]CN | 76.4 |
| C-C | [CH2]N=CCCN + [CH2]N | 71.9 |
| C-N | [CH2]CN=CCCN + [NH2] | 86.6 |
| N-H | [NH]CCC=NCCN + [H] | 100.3 |
| C-H | N[CH]CC=NCCN + [H] | 92.4 |
| C-H | NC[CH]C=NCCN + [H] | 89.2 |
| C-H | NCC[C]=NCCN + [H] | 96.7 |
| C-H | NC[CH]N=CCCN + [H] | 87.3 |
| C-H | N[CH]CN=CCCN + [H] | 93.4 |
| N-H | [NH]CCN=CCCN + [H] | 100.2 |

### NCCC=NCCO

| bond | radicals formed | bond dissociation enthalpy (kcal/mol) |
| --- | --- | --- |
| C-N | [NH2] + [CH2]CC=NCCO | 86.1 |
| C-C | [CH2]N + [CH2]C=NCCO | 71.5 |
| C-C | [CH2]CN + [CH]=NCCO | 91.4 |
| C-N | [N]=CCCN + [CH2]CO | 76.6 |
| C-C | [CH2]N=CCCN + [CH2]O | 76.5 |
| C-O | [CH2]CN=CCCN + [OH] | 95.4 |
| N-H | [NH]CCC=NCCO + [H] | 99.7 |
| C-H | N[CH]CC=NCCO + [H] | 91.2 |
| C-H | NC[CH]C=NCCO + [H] | 88.5 |
| C-H | NCC[C]=NCCO + [H] | 96.8 |
| C-H | NCCC=N[CH]CO + [H] | 87.2 |
| C-H | NCCC=NC[CH]O + [H] | 94.4 |
| O-H | NCCC=NCC[O] + [H] | 105.5 |